**Geometry of CN(C)/C=C\C(=O)O, C5H9NO2, calculated (isolated molecules, Å, at the energy minimum)**

Rotational constants (GHz): 4.952, 1.134, 0.956

17
CN(C)/C=C\C(=O)O
C -1.3412 0.8164 0.0357
O 2.5850 0.3754 2.3832
H -2.0021 1.3965 -0.6051
C -1.4261 -0.7823 -1.7926
H -0.6592 1.4802 0.5513
O 1.1316 1.7437 1.3829
N -0.6084 -0.1239 -0.7921
C 0.5145 -0.7530 -0.3851
H -0.8176 -1.4536 -2.3916
H 2.1954 -1.2723 0.6895
H 0.7089 -1.6482 -0.9644
H -2.2367 -1.3535 -1.3301
C 1.4405 -0.5089 0.5852
C 1.6406 0.6419 1.4424
H -1.9514 0.2785 0.7681
H -1.8662 -0.0356 -2.4513
H 2.6925 1.1987 2.8738